## Enthalpies of isomers, calculated (isolated molecules, 298.15 K)

### C6H7NO3 (±0.5 kcal/mol)

isomer	ΔH relative to the lowest isomer listed (kcal/mol)
N#CCOC(=O)C[C@H]1CO1	46.5
C=CCOC(=O)OCC#N	33.1
O=C(O)c1ccc(CO)[nH]1	0.0

### C10H14N2O (±0.6 kcal/mol)

isomer	ΔH relative to the lowest isomer listed (kcal/mol)
CC(=O)N(c1ccncc1)C(C)C	0.0
O[C@H](c1ccccc1)[C@@H]1CCNN1	30.0
OCC[C@H]1CCc2cncnc2C1	3.9
c1cncc(OC[C@H]2CCCN2)c1	23.9

### C9H8F6N2O6 (±0.3 kcal/mol)

isomer	ΔH relative to the lowest isomer listed (kcal/mol)
O=C(NC(F)(F)F)[C@H]1O[C@]1(F)C(=O)OC(F)(F)C[C@H](O)/C=N\O	4.7
O=C(NC(F)(F)F)[C@H]1O[C@]1(F)C(=O)OC(F)(F)C[C@H](O)/C=N/O	1.0
O=C(NC(F)(F)F)[C@H]1O[C@@]1(F)C(=O)OC(F)(F)C[C@H](O)/C=N/O	0.0
O=C(NC(F)(F)F)[C@H]1O[C@]1(F)C(=O)OC(F)(F)C[C@@H](O)/C=N/O	2.8

### C13H22N4O2 (±0.3 kcal/mol)

isomer	ΔH relative to the lowest isomer listed (kcal/mol)
CNc1nnc(CC[C@H]2CC[C@@H]3OCOC[C@@H]3C2)[nH]1	2.4
CNc1nnc(CC[C@H]2CC[C@H]3OCOC[C@H]3C2)[nH]1	0.0
CNc1nnc(CC[C@H]2CC[C@@H]3OCOC[C@H]3C2)[nH]1	5.1
CNc1nnc(CC[C@H]2CC[C@H]3OCOC[C@@H]3C2)[nH]1	5.7

### C8H14O3S (±0.2 kcal/mol)

isomer	ΔH relative to the lowest isomer listed (kcal/mol)
C[S@](=O)[C@H](O)C(=O)CC1CCC1	0.1
C[S@](=O)[C@@H](O)C(=O)CC1CCC1	0.0

### C2H6FNOSi (±0.3 kcal/mol)

isomer	ΔH relative to the lowest isomer listed (kcal/mol)
O/N=C(/F)C[SiH3]	0.0
O=N[C@H](F)C[SiH3]	18.6